**Calculated conformers (isolated molecules, atoms numbered as in the SMILES, hydrogens last, from a machine-learned potential, ±0.4 kJ/mol)**

CN[C@@H]1NCCCC[C@@H]2SCC[C@@H]3[C@H](C)CO[C@@]123:

conformer: shape | ΔE (kJ/mol)
- 1: C1-N2-C3-N4 -63°; C8 on C9 equatorial; C14 on C13 equatorial; O17 on C18 equatorial; C3 on C18 axial | 0.00
- 2: C1-N2-C3-N4 -70°; C8 on C9 equatorial; C14 on C13 equatorial; O17 on C18 equatorial; C3 on C18 axial | 1.31
- 3: C1-N2-C3-N4 -128°; C8 on C9 equatorial; C14 on C13 equatorial; O17 on C18 equatorial; C3 on C18 axial | 8.73
- 4: C1-N2-C3-N4 -78°; C8 on C9 equatorial; C14 on C13 equatorial; O17 on C18 equatorial; C3 on C18 axial | 9.94
- 5: C1-N2-C3-N4 -66° | 21.38

CN[C@@H]1NCCCC[C@@H]2SCC[C@H]3[C@@H](C)CO[C@@]123:

- 1: C1-N2-C3-N4 -59° | 0.00
- 2: C1-N2-C3-N4 -76° | 7.14
- 3: C1-N2-C3-N4 -72° | 10.00
- 4: C1-N2-C3-N4 -69°; C8 on C9 axial; C14 on C13 equatorial; O17 on C18 axial; C3 on C18 equatorial | 12.80
- 5: C1-N2-C3-N4 -92°; hydrogen bond N4-H···O17 2.20 Å | 15.63

CP(C)C1(C)CCC1:

conformer: shape; ΔE (kJ/mol)
- 1: C1-P2-C4-C5 51°; 0.00
- 2: C1-P2-C4-C5 -72°; 0.75
- 3: C1-P2-C4-C5 -51°; 2.62

CC[C@@]1(SC)C[C@@H](Cl)C[C@@H]2C[C@H](CN)CNC[C@@]21/C=N/O:

conformer: shape | ΔE (kJ/mol)
- 1: C1-C2-C3-S4 -62°; C2-C3-S4-C5 -35°; C11-C12-C13-N14 179°; C12-C13-N14-H41 177°; C17-C18-C19-N20 -23°; C2 on C3 axial; S4 on C3 equatorial; Cl8 on C7 axial; C11 on C10 equatorial; C17 on C18 axial; C19 on C18 equatorial | 0.00
- 2: C1-C2-C3-S4 -68°; C2-C3-S4-C5 -34°; C11-C12-C13-N14 67°; C12-C13-N14-H41 -64°; C17-C18-C19-N20 143° | 2.24
- 3: C1-C2-C3-S4 -71°; C2-C3-S4-C5 152°; C11-C12-C13-N14 63°; C12-C13-N14-H41 56°; C17-C18-C19-N20 -11°; C2 on C3 axial; S4 on C3 equatorial; Cl8 on C7 axial; C11 on C10 equatorial; C17 on C18 axial; C19 on C18 equatorial | 2.40
- 4: C1-C2-C3-S4 -61°; C2-C3-S4-C5 -34°; C11-C12-C13-N14 69°; C12-C13-N14-H41 -61°; C17-C18-C19-N20 8°; C2 on C3 equatorial; S4 on C3 axial; Cl8 on C7 equatorial; C11 on C10 axial; C17 on C18 equatorial; C19 on C18 axial | 2.66
- 5: C1-C2-C3-S4 -61°; C2-C3-S4-C5 -36°; C11-C12-C13-N14 60°; C12-C13-N14-H41 -176°; C17-C18-C19-N20 147°; C2 on C3 axial; S4 on C3 equatorial; Cl8 on C7 axial; C11 on C10 equatorial; C17 on C18 axial; C19 on C18 equatorial | 5.14

CC[C@@]1(SC)C[C@@H](Cl)C[C@H]2C[C@@H](CN)CNC[C@]21/C=N\O:

- 1: C1-C2-C3-S4 58°; C2-C3-S4-C5 47°; C11-C12-C13-N14 71°; C12-C13-N14-H41 -60°; C17-C18-C19-N20 12°; C2 on C3 equatorial; S4 on C3 axial; Cl8 on C7 equatorial; C11 on C10 equatorial; C17 on C18 axial; C19 on C18 equatorial; hydrogen bond N16-H···O21 2.11 Å | 0.00
- 2: C1-C2-C3-S4 -145°; C2-C3-S4-C5 -36°; C11-C12-C13-N14 -58°; C12-C13-N14-H41 73°; C17-C18-C19-N20 29°; C2 on C3 equatorial; S4 on C3 axial; Cl8 on C7 equatorial; C11 on C10 equatorial; C17 on C18 axial; C19 on C18 equatorial; hydrogen bond N16-H···O21 2.27 Å | 4.03
- 3: C1-C2-C3-S4 -144°; C2-C3-S4-C5 -37°; C11-C12-C13-N14 -57°; C12-C13-N14-H41 -56°; C17-C18-C19-N20 28°; C2 on C3 equatorial; S4 on C3 axial; Cl8 on C7 equatorial; C11 on C10 equatorial; C17 on C18 axial; C19 on C18 equatorial; hydrogen bond N16-H···O21 2.27 Å | 4.62
- 4: C1-C2-C3-S4 -58°; C2-C3-S4-C5 -37°; C11-C12-C13-N14 -65°; C12-C13-N14-H41 64°; C17-C18-C19-N20 37° | 6.25

CC[C@@]1(SC)C[C@H](Cl)C[C@@H]2C[C@@H](CN)CNC[C@]21/C=N/O:

- 1: C1-C2-C3-S4 -74°; C2-C3-S4-C5 151°; C11-C12-C13-N14 -165°; C12-C13-N14-H41 -62°; C17-C18-C19-N20 -149°; C2 on C3 axial; S4 on C3 equatorial; Cl8 on C7 equatorial; C11 on C10 equatorial; C17 on C18 equatorial; C19 on C18 axial | 0.00
- 2: C1-C2-C3-S4 -75°; C2-C3-S4-C5 152°; C11-C12-C13-N14 -64°; C12-C13-N14-H41 176°; C17-C18-C19-N20 -142°; C2 on C3 axial; S4 on C3 equatorial; Cl8 on C7 equatorial; C11 on C10 equatorial; C17 on C18 equatorial; C19 on C18 axial | 1.49
- 3: C1-C2-C3-S4 -75°; C2-C3-S4-C5 155°; C11-C12-C13-N14 63°; C12-C13-N14-H41 -79°; C17-C18-C19-N20 6°; C2 on C3 axial; S4 on C3 equatorial; Cl8 on C7 equatorial; C11 on C10 equatorial; C17 on C18 equatorial; C19 on C18 axial | 4.05
- 4: C1-C2-C3-S4 -69°; C2-C3-S4-C5 106°; C11-C12-C13-N14 -63°; C12-C13-N14-H41 -56°; C17-C18-C19-N20 -140°; C2 on C3 axial; S4 on C3 equatorial; Cl8 on C7 equatorial; C11 on C10 equatorial; C17 on C18 equatorial; C19 on C18 axial | 10.34
- 5: C1-C2-C3-S4 -68°; C2-C3-S4-C5 101°; C11-C12-C13-N14 -169°; C12-C13-N14-H41 69°; C17-C18-C19-N20 -145°; C2 on C3 axial; S4 on C3 equatorial; Cl8 on C7 equatorial; C11 on C10 equatorial; C17 on C18 equatorial; C19 on C18 axial | 10.40